## Tautomers, computed (isolated molecules, 298.15 K, ±0.3 to 0.9 kcal/mol)

| tautomer A | tautomer B | ΔH (A to B) (kcal/mol) | ΔG (A to B) (kcal/mol) | B at equilibrium (%) |
| --- | --- | --- | --- | --- |
| O=C(NCCl)OCCO | OCCOC(O)=NCCl | 18.3 | 18.6 | <1 |
| CC(=O)NCP(C)CNc1cc(F)ccc1NO | C=C(O)NCP(C)CNc1cc(F)ccc1NO | 23.4 | 25.1 | <1 |
| CC(=O)NCP(C)CNc1cc(F)ccc1NO | CC(O)=NCP(C)CNc1cc(F)ccc1NO | 14.2 | 15.7 | <1 |
| CC(=O)CC(O)(C#N)C(N)=O | C=C(O)CC(O)(C#N)C(N)=O | 12.3 | 13.2 | <1 |
| CC(=O)CC(O)(C#N)C(N)=O | CC(=O)CC(O)(C#N)C(=N)O | 12.4 | 13.1 | <1 |
| CC(=O)CC(O)(C#N)C(N)=O | CC(O)=CC(O)(C#N)C(=N)O | 25.8 | 26.3 | <1 |
| CC(=O)CC(O)(C#N)C(N)=O | CC(O)=CC(O)(C#N)C(N)=O | 10.0 | 10.4 | <1 |
| C=CCC(=O)OC(C)CS(C)=O | C=CC=C(O)OC(C)CS(C)=O | 19.9 | 20.1 | <1 |
| c1[nH]nc2c1CCCC2 | c1n[nH]c2c1CCCC2 | 0.1 | 0.1 | 46 |
| CCC1CC2(Cc3ccc4[nH]cnc4c3CN)CCCCC12 | CCC1CC2(Cc3ccc4nc[nH]c4c3CN)CCCCC12 | -0.9 | -0.7 | 77 |
| COC(=O)c1cc(C(C)=O)c(Cl)o1 | C=C(O)c1cc(C(=O)OC)oc1Cl | 12.1 | 12.5 | <1 |
| COC(=O)C1COC(C2CC2)C1 | COC(O)=C1COC(C2CC2)C1 | 27.7 | 26.8 | <1 |
| C#Cc1cccc(C(=O)NCC=C)c1 | C#Cc1cccc(C(O)=NCC=C)c1 | 13.0 | 13.8 | <1 |
| CC(C)c1cccc(C(=O)CC=O)c1 | CC(C)c1cccc(C(=O)C=CO)c1 | -4.1 | -3.2 | >99 |
| CC(C)c1cccc(C(=O)CC=O)c1 | CC(C)c1cccc(C(O)=CC=O)c1 | -3.7 | -2.6 | 99 |
| CN(C)C(=O)C[SiH3] | CN(C)C(O)=C[SiH3] | 19.4 | 20.0 | <1 |
| CC(=O)NC1CCNC(=O)C1 | CC(=O)NC1C=C(O)NCC1 | 19.6 | 19.8 | <1 |
| CC(=O)NC1CCNC(=O)C1 | C=C(O)NC1CCN=C(O)C1 | 34.3 | 35.4 | <1 |
| CC(=O)NC1CCNC(=O)C1 | C=C(O)NC1CCNC(=O)C1 | 24.9 | 25.7 | <1 |
| CC(=O)NC1CCNC(=O)C1 | CC(O)=NC1C=C(O)NCC1 | 33.7 | 34.5 | <1 |